Bond strengths of CC(=O)CS(=O)(=O)NCCO (computed, gas phase, 298.15 K, ±0.5 kcal/mol)

{"bond": "C-C", "radicals_formed": "methyl radical ([CH3]) + O=[C]CS(=O)(=O)NCCO", "bond_dissociation_enthalpy_kcal_per_mol": 90.4}
{"bond": "C-C", "radicals_formed": "acetyl radical (C[C]=O) + [CH2]S(=O)(=O)NCCO", "bond_dissociation_enthalpy_kcal_per_mol": 87.7}
{"bond": "C-S", "radicals_formed": "[CH2]C(C)=O + O=[S](=O)NCCO", "bond_dissociation_enthalpy_kcal_per_mol": 70.4}
{"bond": "N-S", "radicals_formed": "CC(=O)C[S](=O)=O + [NH]CCO", "bond_dissociation_enthalpy_kcal_per_mol": 79.3}
{"bond": "C-N", "radicals_formed": "CC(=O)CS([NH])(=O)=O + [CH2]CO", "bond_dissociation_enthalpy_kcal_per_mol": 95.8}
{"bond": "C-C", "radicals_formed": "[CH2]NS(=O)(=O)CC(C)=O + [CH2]O", "bond_dissociation_enthalpy_kcal_per_mol": 86.2}
{"bond": "C-O", "radicals_formed": "[CH2]CNS(=O)(=O)CC(C)=O + hydroxyl radical ([OH])", "bond_dissociation_enthalpy_kcal_per_mol": 98.2}
{"bond": "C-H", "radicals_formed": "[CH2]C(=O)CS(=O)(=O)NCCO + hydrogen atom ([H])", "bond_dissociation_enthalpy_kcal_per_mol": 96.3}
{"bond": "C-H", "radicals_formed": "CC(=O)[CH]S(=O)(=O)NCCO + hydrogen atom ([H])", "bond_dissociation_enthalpy_kcal_per_mol": 101.3}
{"bond": "N-H", "radicals_formed": "CC(=O)CS(=O)(=O)[N]CCO + hydrogen atom ([H])", "bond_dissociation_enthalpy_kcal_per_mol": 105.6}
{"bond": "C-H", "radicals_formed": "CC(=O)CS(=O)(=O)N[CH]CO + hydrogen atom ([H])", "bond_dissociation_enthalpy_kcal_per_mol": 95.4}
{"bond": "C-H", "radicals_formed": "CC(=O)CS(=O)(=O)NC[CH]O + hydrogen atom ([H])", "bond_dissociation_enthalpy_kcal_per_mol": 95.1}
{"bond": "O-H", "radicals_formed": "CC(=O)CS(=O)(=O)NCC[O] + hydrogen atom ([H])", "bond_dissociation_enthalpy_kcal_per_mol": 109.2}